Bond lengths and angles (calculated, gas phase, atoms numbered as in the SMILES, hydrogens last)

COC(=O)CC(=O)OP(=O)(O)O

| bond | length (Å) |
| --- | --- |
| C1-O2 | 1.440 |
| O2-C3 | 1.324 |
| C3=O4 | 1.210 |
| C3-C5 | 1.513 |
| C5-C6 | 1.501 |
| C6=O7 | 1.201 |
| C6-O8 | 1.352 |
| O8-P9 | 1.642 |
| P9=O10 | 1.442 |
| P9-O11 | 1.569 |
| P9-O12 | 1.562 |
| C1-H13 | 1.086 |
| C1-H14 | 1.086 |
| C1-H15 | 1.082 |
| C5-H16 | 1.089 |
| C5-H17 | 1.087 |
| O11-H18 | 0.971 |
| O12-H19 | 0.968 |

| angle | value (degrees) |
| --- | --- |
| C1-O2-C3 | 114.9 |
| O2-C3-O4 | 124.0 |
| O2-C3-C5 | 111.1 |
| O4-C3-C5 | 125.0 |
| C3-C5-C6 | 109.0 |
| C5-C6-O7 | 125.2 |
| C5-C6-O8 | 110.6 |
| O7-C6-O8 | 124.2 |
| C6-O8-P9 | 120.7 |
| O8-P9-O10 | 110.1 |
| O8-P9-O11 | 101.1 |
| O8-P9-O12 | 105.8 |
| O10-P9-O11 | 119.2 |
| O10-P9-O12 | 114.9 |

CP(C)CC(=O)OP(=O)(O)O

| bond | length (Å) |
| --- | --- |
| C1-P2 | 1.835 |
| P2-C3 | 1.832 |
| P2-C4 | 1.873 |
| C4-C5 | 1.481 |
| C5=O6 | 1.209 |
| C5-O7 | 1.366 |
| O7-P8 | 1.627 |
| P8=O9 | 1.452 |
| P8-O10 | 1.567 |
| P8-O11 | 1.561 |
| C1-H12 | 1.090 |
| C1-H13 | 1.090 |
| C1-H14 | 1.090 |
| C3-H15 | 1.089 |
| C3-H16 | 1.090 |
| C3-H17 | 1.089 |
| C4-H18 | 1.087 |
| C4-H19 | 1.088 |
| O10-H20 | 0.961 |
| O11-H21 | 0.971 |

| angle | value (degrees) |
| --- | --- |
| C1-P2-C3 | 99.9 |
| C1-P2-C4 | 101.6 |
| C3-P2-C4 | 100.7 |
| P2-C4-C5 | 113.2 |
| C4-C5-O6 | 125.7 |
| C4-C5-O7 | 112.4 |
| O6-C5-O7 | 121.9 |
| C5-O7-P8 | 119.4 |
| O7-P8-O9 | 112.0 |
| O7-P8-O10 | 100.9 |
| O7-P8-O11 | 104.8 |
| O9-P8-O10 | 116.1 |
| O9-P8-O11 | 119.3 |
| O10-P8-O11 | 101.6 |

C[S@](=O)CC(=O)OP(=O)(O)O

| bond | length (Å) |
| --- | --- |
| C1-S2 | 1.787 |
| S2=O3 | 1.494 |
| S2-C4 | 1.816 |
| C4-C5 | 1.509 |
| C5=O6 | 1.197 |
| C5-O7 | 1.358 |
| O7-P8 | 1.625 |
| P8=O9 | 1.457 |
| P8-O10 | 1.545 |
| P8-O11 | 1.566 |
| C1-H12 | 1.087 |
| C1-H13 | 1.087 |
| C1-H14 | 1.088 |
| C4-H15 | 1.088 |
| C4-H16 | 1.088 |
| O10-H17 | 0.988 |
| O11-H18 | 0.961 |

| angle | value (degrees) |
| --- | --- |
| C1-S2-O3 | 105.6 |
| C1-S2-C4 | 99.0 |
| O3-S2-C4 | 107.7 |
| S2-C4-C5 | 112.3 |
| C4-C5-O6 | 122.2 |
| C4-C5-O7 | 118.4 |
| O6-C5-O7 | 119.3 |
| C5-O7-P8 | 129.7 |
| O7-P8-O9 | 112.2 |
| O7-P8-O10 | 104.1 |
| O7-P8-O11 | 101.3 |
| O9-P8-O10 | 119.8 |
| O9-P8-O11 | 115.8 |
| O10-P8-O11 | 101.4 |